# Bonds broken and formed, calculated (isolated molecules, 298.15 K, bond dissociation enthalpies in kJ/mol, machine-learned potential, ±1.8 kJ/mol)

CCC1=CC1CCl + [H][H] (hydrogen) -> ClCC1C=C1 + CC (ethane)
Broken: C-C in CCC1=CC1CCl 425.2, H-H in [H][H] (hydrogen) 435.4
Formed: C-H in ClCC1C=C1 455.2, C-H in CC (ethane) 422.8
ΔH = 860.6 - 878.0 = -17.4 kJ/mol